# Calculated electron affinities of radicals (isolated molecules, 298.15 K, ±0.03 eV)

| radical | anion | electron affinity (eV) |
| --- | --- | --- |
| [C]#CCOCOCc1ccc(Cl)cc1 | [C-]#CCOCOCc1ccc(Cl)cc1 | 3.448 |
| [CH2]S(=O)(=O)C1CCC=C1c1ccc(N)cc1 | [CH2-]S(=O)(=O)C1CCC=C1c1ccc(N)cc1 | 2.255 |
| CS(=O)(=O)[C]1CCC=C1c1ccc(N)cc1 | CS(=O)(=O)[C-]1CCC=C1c1ccc(N)cc1 | 1.719 |
| CS(=O)(=O)C1CCC=C1c1ccc([NH])cc1 | CS(=O)(=O)C1CCC=C1c1ccc([NH-])cc1 | 2.206 |